Reaction thermochemistry, calculated (isolated molecules, 298.15 K, ±0.03 eV)

| reaction | type | heat of reaction (eV) |
| --- | --- | --- |
| CSc1c[nH]c(C2CC2)n1 + chlorine (ClCl) = CSc1c[nH]c(C2CC2Cl)n1 + hydrogen chloride (Cl) | chlorination of a saturated carbon | -1.222 |